Bond dissociation enthalpy by substituent, computed (gas phase, 298.15 K, from a machine-learned potential, ±3 kJ/mol)

substituent	molecule	product	bond dissociation enthalpy (kJ/mol)
mercapto	FC(F)(F)c1ccc2ccc(S)nc2c1	FC(F)(F)c1ccc2c[c]c(S)nc2c1 + [H]	476
H	FC(F)(F)c1ccc2cccnc2c1	FC(F)(F)c1ccc2c[c]cnc2c1 + [H]	475
nitro	O=[N+]([O-])c1ccc2ccc(C(F)(F)F)cc2n1	O=[N+]([O-])c1[c]cc2ccc(C(F)(F)F)cc2n1 + [H]	484
acetoxy	CC(=O)Oc1ccc2ccc(C(F)(F)F)cc2n1	CC(=O)Oc1[c]cc2ccc(C(F)(F)F)cc2n1 + [H]	478
amino	Nc1ccc2ccc(C(F)(F)F)cc2n1	Nc1[c]cc2ccc(C(F)(F)F)cc2n1 + [H]	472
fluoro	Fc1ccc2ccc(C(F)(F)F)cc2n1	Fc1[c]cc2ccc(C(F)(F)F)cc2n1 + [H]	482
methyl	Cc1ccc2ccc(C(F)(F)F)cc2n1	Cc1[c]cc2ccc(C(F)(F)F)cc2n1 + [H]	472
hydroxy	Oc1ccc2ccc(C(F)(F)F)cc2n1	Oc1[c]cc2ccc(C(F)(F)F)cc2n1 + [H]	481
methylthio	CSc1ccc2ccc(C(F)(F)F)cc2n1	CSc1[c]cc2ccc(C(F)(F)F)cc2n1 + [H]	476
ethyl	CCc1ccc2ccc(C(F)(F)F)cc2n1	CCc1[c]cc2ccc(C(F)(F)F)cc2n1 + [H]	472
carbamoyl	NC(=O)c1ccc2ccc(C(F)(F)F)cc2n1	NC(=O)c1[c]cc2ccc(C(F)(F)F)cc2n1 + [H]	485
bromo	FC(F)(F)c1ccc2ccc(Br)nc2c1	FC(F)(F)c1ccc2c[c]c(Br)nc2c1 + [H]	480
carboxy	O=C(O)c1ccc2ccc(C(F)(F)F)cc2n1	O=C(O)c1[c]cc2ccc(C(F)(F)F)cc2n1 + [H]	486
cyano	N#Cc1ccc2ccc(C(F)(F)F)cc2n1	N#Cc1[c]cc2ccc(C(F)(F)F)cc2n1 + [H]	481
methoxycarbonyl	COC(=O)c1ccc2ccc(C(F)(F)F)cc2n1	COC(=O)c1[c]cc2ccc(C(F)(F)F)cc2n1 + [H]	482
tert-butyl	CC(C)(C)c1ccc2ccc(C(F)(F)F)cc2n1	CC(C)(C)c1[c]cc2ccc(C(F)(F)F)cc2n1 + [H]	468
methoxy	COc1ccc2ccc(C(F)(F)F)cc2n1	COc1[c]cc2ccc(C(F)(F)F)cc2n1 + [H]	480
formyl	O=Cc1ccc2ccc(C(F)(F)F)cc2n1	O=Cc1[c]cc2ccc(C(F)(F)F)cc2n1 + [H]	483
hydroxymethyl	OCc1ccc2ccc(C(F)(F)F)cc2n1	OCc1[c]cc2ccc(C(F)(F)F)cc2n1 + [H]	475
trifluoromethyl	FC(F)(F)c1ccc2ccc(C(F)(F)F)nc2c1	FC(F)(F)c1ccc2c[c]c(C(F)(F)F)nc2c1 + [H]	480